Calculated conformers (gas phase, atoms numbered as in the SMILES, hydrogens last, from a machine-learned potential, ±0.1 kcal/mol):

CC(=O)c1ccc(C#N)cn1:

| conformer | shape | ΔE (kcal/mol) |
| --- | --- | --- |
| 1 | C1-C2-C4-C5 -180° | 0.00 |
| 2 | C1-C2-C4-C5 0° | 5.85 |

17
CC(=O)c1ccc(C#N)cn1 conformer 1, 0.00 kcal/mol
C 0.425 2.929 -0.441
C 0.622 1.894 0.624
O 1.087 2.147 1.715
C 0.216 0.478 0.308
C 0.384 -0.511 1.275
C 0.004 -1.806 0.971
C -0.528 -2.056 -0.293
C -0.942 -3.374 -0.674
N -1.277 -4.437 -0.986
C -0.657 -0.999 -1.197
N -0.293 0.246 -0.907
H 0.967 2.646 -1.342
H 0.771 3.888 -0.070
H -0.627 2.981 -0.718
H 0.803 -0.244 2.233
H 0.113 -2.608 1.686
H -1.067 -1.175 -2.182

17
CC(=O)c1ccc(C#N)cn1 conformer 2, 5.85 kcal/mol
C -2.853 -0.757 -0.039
C -1.968 0.234 -0.752
O -2.403 0.988 -1.589
C -0.499 0.262 -0.387
C 0.027 -0.599 0.574
C 1.379 -0.530 0.874
C 2.155 0.402 0.195
C 3.557 0.528 0.455
N 4.691 0.633 0.664
C 1.538 1.223 -0.758
N 0.247 1.159 -1.043
H -3.867 -0.637 -0.404
H -2.831 -0.593 1.038
H -2.517 -1.777 -0.227
H -0.603 -1.311 1.084
H 1.825 -1.179 1.614
H 2.124 1.955 -1.299

CC(=O)c1ccc(C(=O)O)cn1:

| conformer | shape | ΔE (kcal/mol) |
| --- | --- | --- |
| 1 | C1-C2-C4-C5 180°; C6-C7-C8-O9 -1°; C7-C8-O10-H18 180° | 0.00 |
| 2 | C1-C2-C4-C5 180°; C6-C7-C8-O9 -179°; C7-C8-O10-H18 -180° | 0.15 |
| 3 | C1-C2-C4-C5 -1°; C6-C7-C8-O9 0°; C7-C8-O10-H18 -180° | 5.76 |
| 4 | C1-C2-C4-C5 -179°; C6-C7-C8-O9 18°; C7-C8-O10-H18 7° | 6.50 |
| 5 | C1-C2-C4-C5 179°; C6-C7-C8-O9 156°; C7-C8-O10-H18 -8° | 6.90 |

19
CC(=O)c1ccc(C(=O)O)cn1 conformer 1, 0.00 kcal/mol
C -0.701 0.751 -3.253
C -0.502 1.530 -1.987
O -0.576 2.740 -1.939
C -0.198 0.756 -0.731
C -0.004 1.445 0.465
C 0.276 0.715 1.606
C 0.347 -0.672 1.506
C 0.647 -1.461 2.725
O 0.850 -0.981 3.811
O 0.671 -2.787 2.495
C 0.137 -1.270 0.265
N -0.131 -0.575 -0.840
H 0.182 0.150 -3.464
H -0.899 1.443 -4.065
H -1.527 0.053 -3.132
H -0.074 2.522 0.468
H 0.440 1.187 2.564
H 0.875 -3.203 3.343
H 0.188 -2.344 0.162

19
CC(=O)c1ccc(C(=O)O)cn1 conformer 2, 0.15 kcal/mol
C -0.185 -2.398 2.480
C -0.131 -0.902 2.386
O -0.152 -0.179 3.360
C -0.051 -0.291 1.012
C -0.009 1.095 0.884
C 0.065 1.640 -0.387
C 0.091 0.773 -1.476
C 0.166 1.247 -2.879
O 0.181 0.527 -3.844
O 0.215 2.590 -2.968
C 0.044 -0.602 -1.245
N -0.026 -1.134 -0.027
H 0.681 -2.835 1.986
H -0.218 -2.684 3.526
H -1.061 -2.770 1.952
H -0.034 1.705 1.774
H 0.101 2.708 -0.540
H 0.259 2.794 -3.911
H 0.064 -1.282 -2.085

19
CC(=O)c1ccc(C(=O)O)cn1 conformer 3, 5.76 kcal/mol
C 0.770 -2.941 -1.592
C -0.173 -2.508 -0.497
O -0.907 -3.294 0.053
C -0.175 -1.047 -0.102
C 0.676 -0.129 -0.718
C 0.633 1.197 -0.316
C -0.258 1.555 0.686
C -0.310 2.972 1.123
O 0.377 3.848 0.666
O -1.215 3.182 2.096
C -1.071 0.565 1.243
N -1.036 -0.707 0.864
H 0.562 -2.403 -2.517
H 0.642 -4.006 -1.754
H 1.804 -2.736 -1.314
H 1.357 -0.441 -1.494
H 1.271 1.950 -0.757
H -1.171 4.124 2.305
H -1.774 0.817 2.025

19
CC(=O)c1ccc(C(=O)O)cn1 conformer 4, 6.50 kcal/mol
C -2.877 1.132 1.258
C -1.764 1.702 0.430
O -1.765 2.843 0.020
C -0.602 0.801 0.105
C 0.467 1.303 -0.639
C 1.521 0.458 -0.930
C 1.466 -0.861 -0.483
C 2.613 -1.764 -0.807
O 3.685 -1.348 -1.141
O 2.395 -3.092 -0.712
C 0.362 -1.258 0.266
N -0.658 -0.452 0.562
H -3.290 0.249 0.773
H -3.641 1.891 1.390
H -2.491 0.804 2.222
H 0.443 2.332 -0.963
H 2.382 0.787 -1.493
H 1.466 -3.270 -0.540
H 0.289 -2.258 0.681

CC(=O)c1ccc(C(C)(C)C)cn1:

| conformer | shape | ΔE (kcal/mol) |
| --- | --- | --- |
| 1 | C1-C2-C4-C5 -180°; C6-C7-C8-C9 0° | 0.00 |
| 2 | C1-C2-C4-C5 0°; C6-C7-C8-C9 180° | 5.79 |

CC(=O)c1ccc(C(C)=O)nc1:

| conformer | shape | ΔE (kcal/mol) |
| --- | --- | --- |
| 1 | C1-C2-C4-C5 180°; C6-C7-C8-C9 -180° | 0.00 |
| 2 | C1-C2-C4-C5 0°; C6-C7-C8-C9 -180° | 0.46 |
| 3 | C1-C2-C4-C5 180°; C6-C7-C8-C9 -1° | 5.56 |
| 4 | C1-C2-C4-C5 -1°; C6-C7-C8-C9 -3° | 6.57 |

CC(=O)c1ccc(C(N)=O)nc1:

| conformer | shape | ΔE (kcal/mol) |
| --- | --- | --- |
| 1 | C1-C2-C4-C5 180°; C6-C7-C8-N9 -179°; C7-C8-N9-H18 -179° | 0.00 |
| 2 | C1-C2-C4-C5 1°; C6-C7-C8-N9 -179°; C7-C8-N9-H18 -179° | 0.26 |

CC(=O)c1ccc(C=O)nc1:

| conformer | shape | ΔE (kcal/mol) |
| --- | --- | --- |
| 1 | C1-C2-C4-C5 180°; C6-C7-C8-O9 0° | 0.00 |
| 2 | C1-C2-C4-C5 0°; C6-C7-C8-O9 0° | 0.57 |
| 3 | C1-C2-C4-C5 180°; C6-C7-C8-O9 -180° | 4.25 |
| 4 | C1-C2-C4-C5 0°; C6-C7-C8-O9 179° | 5.14 |

18
CC(=O)c1ccc(C=O)nc1 conformer 1, 0.00 kcal/mol
C -0.303 1.274 -2.810
C -0.524 -0.039 -2.109
O -0.952 -1.009 -2.698
C -0.202 -0.136 -0.650
C -0.409 -1.348 0.011
C -0.104 -1.433 1.356
C 0.397 -0.297 1.990
C 0.749 -0.323 3.438
O 0.625 -1.303 4.133
N 0.599 0.873 1.380
C 0.300 0.939 0.081
H -0.580 1.165 -3.853
H 0.741 1.577 -2.736
H -0.906 2.058 -2.350
H -0.801 -2.187 -0.545
H -0.239 -2.340 1.927
H 1.137 0.632 3.825
H 0.474 1.897 -0.391

18
CC(=O)c1ccc(C=O)nc1 conformer 2, 0.57 kcal/mol
C 1.253 1.174 2.536
C 1.715 0.499 1.271
O 2.890 0.293 1.055
C 0.681 0.081 0.272
C -0.683 0.297 0.456
C -1.566 -0.125 -0.526
C -1.042 -0.748 -1.653
C -1.938 -1.226 -2.744
O -3.139 -1.104 -2.716
N 0.264 -0.965 -1.851
C 1.099 -0.555 -0.901
H 0.700 2.084 2.304
H 0.588 0.517 3.097
H 2.121 1.417 3.139
H -1.052 0.784 1.347
H -2.634 0.012 -0.445
H -1.410 -1.705 -3.583
H 2.154 -0.729 -1.059

18
CC(=O)c1ccc(C=O)nc1 conformer 3, 4.25 kcal/mol
C -2.996 -0.386 0.723
C -1.832 0.506 1.061
O -1.938 1.416 1.857
C -0.517 0.251 0.392
C 0.566 1.070 0.694
C 1.776 0.821 0.065
C 1.856 -0.234 -0.841
C 3.162 -0.495 -1.520
O 3.352 -1.369 -2.324
N 0.827 -1.031 -1.142
C -0.327 -0.782 -0.532
H -3.211 -0.344 -0.345
H -3.864 -0.057 1.284
H -2.767 -1.422 0.972
H 0.438 1.872 1.405
H 2.648 1.429 0.265
H 3.971 0.196 -1.221
H -1.145 -1.442 -0.793

18
CC(=O)c1ccc(C=O)nc1 conformer 4, 5.14 kcal/mol
C 1.608 -2.253 -1.317
C 1.867 -1.084 -0.403
O 2.980 -0.840 0.014
C 0.712 -0.217 -0.012
C -0.587 -0.443 -0.447
C -1.589 0.423 -0.022
C -1.249 1.475 0.819
C -2.330 2.400 1.275
O -2.165 3.337 2.011
N -0.001 1.709 1.249
C 0.945 0.878 0.836
H 1.190 -1.912 -2.264
H 0.890 -2.939 -0.866
H 2.545 -2.770 -1.496
H -0.822 -1.271 -1.100
H -2.615 0.288 -0.333
H -3.331 2.154 0.875
H 1.953 1.065 1.180